**Conformers (computed, gas phase, atoms numbered as in the SMILES, hydrogens last, ±0.4 kJ/mol)**

CO/C=C/[C@H](O)c1ccccc1:

conformer	shape	ΔE (kJ/mol)
1	C1-O2-C3-C4 0°; C3-C4-C5-O6 -113°; C4-C5-O6-H19 46°; C4-C5-C7-C8 -65°	0.0
2	C1-O2-C3-C4 0°; C3-C4-C5-O6 -117°; C4-C5-O6-H19 -169°; C4-C5-C7-C8 76°	3.3
3	C1-O2-C3-C4 -1°; C3-C4-C5-O6 2°; C4-C5-O6-H19 -170°; C4-C5-C7-C8 -119°	4.5
4	C1-O2-C3-C4 -2°; C3-C4-C5-O6 10°; C4-C5-O6-H19 59°; C4-C5-C7-C8 -96°	9.4
5	C1-O2-C3-C4 -176°; C3-C4-C5-O6 -115°; C4-C5-O6-H19 42°; C4-C5-C7-C8 -82°	11.1

CO/C=C\[C@H](O)c1ccccc1:

conformer	shape	ΔE (kJ/mol)
1	C1-O2-C3-C4 168°; C3-C4-C5-O6 -131°; C4-C5-O6-H19 53°; C4-C5-C7-C8 -70°	0.0
2	C1-O2-C3-C4 167°; C3-C4-C5-O6 -126°; C4-C5-O6-H19 51°; C4-C5-C7-C8 -67°	0.0
3	C1-O2-C3-C4 165°; C3-C4-C5-O6 -143°; C4-C5-O6-H19 -177°; C4-C5-C7-C8 86°	1.1
4	C1-O2-C3-C4 171°; C3-C4-C5-O6 -144°; C4-C5-O6-H19 -176°; C4-C5-C7-C8 -93°	1.3

COC[C@H](O)/C=C/C(C)=O:

conformer	shape	ΔE (kJ/mol)
1	C1-O2-C3-C4 173°; O2-C3-C4-O5 -58°; C3-C4-O5-H17 47°; C3-C4-C6-C7 118°; C6-C7-C8-C9 179°; hydrogen bond O5-H···O2 2.24 Å	0.0
2	C1-O2-C3-C4 174°; O2-C3-C4-O5 -59°; C3-C4-O5-H17 46°; C3-C4-C6-C7 117°; C6-C7-C8-C9 -1°; hydrogen bond O5-H···O2 2.24 Å	1.7
3	C1-O2-C3-C4 -175°; O2-C3-C4-O5 59°; C3-C4-O5-H17 -48°; C3-C4-C6-C7 128°; C6-C7-C8-C9 0°; hydrogen bond O5-H···O2 2.27 Å	4.8
4	C1-O2-C3-C4 -176°; O2-C3-C4-O5 58°; C3-C4-O5-H17 -44°; C3-C4-C6-C7 -115°; C6-C7-C8-C9 2°; hydrogen bond O5-H···O2 2.23 Å	5.2
5	C1-O2-C3-C4 176°; O2-C3-C4-O5 -56°; C3-C4-O5-H17 47°; C3-C4-C6-C7 -20°; C6-C7-C8-C9 0°; hydrogen bond O5-H···O2 2.21 Å	6.0

COC[C@H](O)/C=C\C(C)=O:

conformer	shape	ΔE (kJ/mol)
1	C1-O2-C3-C4 178°; O2-C3-C4-O5 -56°; C3-C4-O5-H17 46°; C3-C4-C6-C7 -84°; C6-C7-C8-C9 -164°; hydrogen bond O5-H···O2 2.19 Å	0.0
2	C1-O2-C3-C4 -82°; O2-C3-C4-O5 -55°; C3-C4-O5-H17 41°; C3-C4-C6-C7 -84°; C6-C7-C8-C9 -167°; hydrogen bond O5-H···O2 2.24 Å	0.3
3	C1-O2-C3-C4 -180°; O2-C3-C4-O5 -179°; C3-C4-O5-H17 168°; C3-C4-C6-C7 -174°; C6-C7-C8-C9 163°; hydrogen bond O5-H···O10 1.92 Å	0.9
4	C1-O2-C3-C4 -177°; O2-C3-C4-O5 56°; C3-C4-O5-H17 -41°; C3-C4-C6-C7 -85°; C6-C7-C8-C9 -167°; hydrogen bond O5-H···O2 2.19 Å	2.0
5	C1-O2-C3-C4 78°; O2-C3-C4-O5 177°; C3-C4-O5-H17 169°; C3-C4-C6-C7 -175°; C6-C7-C8-C9 165°; hydrogen bond O5-H···O10 1.92 Å	4.9

COC[C@H](O)/C=C/CCO:

conformer	shape	ΔE (kJ/mol)
1	C1-O2-C3-C4 179°; O2-C3-C4-O5 177°; C3-C4-O5-H17 -174°; C3-C4-C6-C7 -109°; C6-C7-C8-C9 -97°; hydrogen bond O10-H···O2 2.13 Å	0.0
2	C1-O2-C3-C4 175°; O2-C3-C4-O5 -59°; C3-C4-O5-H17 47°; C3-C4-C6-C7 115°; C6-C7-C8-C9 -112°; hydrogen bond O5-H···O2 2.24 Å	5.9
3	C1-O2-C3-C4 177°; O2-C3-C4-O5 -55°; C3-C4-O5-H17 44°; C3-C4-C6-C7 -109°; C6-C7-C8-C9 -120°; hydrogen bond O5-H···O2 2.19 Å	7.4
4	C1-O2-C3-C4 175°; O2-C3-C4-O5 -55°; C3-C4-O5-H17 43°; C3-C4-C6-C7 -111°; C6-C7-C8-C9 -13°; hydrogen bond O5-H···O2 2.19 Å	7.6
5	C1-O2-C3-C4 175°; O2-C3-C4-O5 -56°; C3-C4-O5-H17 43°; C3-C4-C6-C7 -114°; C6-C7-C8-C9 -118°; hydrogen bond O5-H···O2 2.19 Å	8.4

COC[C@H](O)/C=C/CF:

conformer	shape	ΔE (kJ/mol)
1	C1-O2-C3-C4 176°; O2-C3-C4-O5 -58°; C3-C4-O5-H16 47°; C3-C4-C6-C7 119°; C6-C7-C8-F9 2°; hydrogen bond O5-H···O2 2.24 Å	0.0
2	C1-O2-C3-C4 -82°; O2-C3-C4-O5 -54°; C3-C4-O5-H16 38°; C3-C4-C6-C7 115°; C6-C7-C8-F9 1°; hydrogen bond O5-H···O2 2.22 Å	4.7
3	C1-O2-C3-C4 -176°; O2-C3-C4-O5 58°; C3-C4-O5-H16 -46°; C3-C4-C6-C7 128°; C6-C7-C8-F9 -1°; hydrogen bond O5-H···O2 2.23 Å	5.2
4	C1-O2-C3-C4 -177°; O2-C3-C4-O5 57°; C3-C4-O5-H16 -45°; C3-C4-C6-C7 -120°; C6-C7-C8-F9 -120°; hydrogen bond O5-H···O2 2.22 Å	6.7
5	C1-O2-C3-C4 176°; O2-C3-C4-O5 -57°; C3-C4-O5-H16 48°; C3-C4-C6-C7 -12°; C6-C7-C8-F9 122°; hydrogen bond O5-H···O2 2.23 Å	8.1